Geometry, computed (gas phase, Å, at the energy minimum):

10
C3H5BrS
C -1.30 1.30 0.46
H -1.62 2.34 0.39
H 2.51 -0.56 -0.15
C 1.61 -1.13 -0.30
S 0.19 1.14 -0.55
Br 1.87 -2.99 -0.38
H -2.09 0.66 0.08
H -1.09 1.06 1.50
C 0.40 -0.59 -0.46
H -0.48 -1.21 -0.60
SMILES: CS/C=C/Br

10
C3H5BrS
C -0.28 -0.03 0.76
H 1.00 0.03 -2.65
Br -2.40 1.63 1.60
C -1.06 0.33 1.78
H -0.99 -0.10 2.76
C 0.96 -0.29 -1.61
S -0.38 0.64 -0.84
H 1.91 -0.08 -1.14
H 0.48 -0.78 0.93
H 0.76 -1.36 -1.59
SMILES: CS/C=C\Br

6
C2H2BrF
H -0.79 -1.06 0.81
F 0.26 -0.94 -1.56
C 0.28 0.03 -0.64
C -0.29 -0.15 0.53
Br -0.26 1.21 1.82
H 0.80 0.92 -0.97
SMILES: F/C=C/Br

10
C4H4BrN
H 0.01 -0.65 1.77
N -0.57 0.68 -2.51
Br 2.70 0.53 1.67
C 0.14 -0.23 0.78
H -1.27 -1.44 -0.29
C 1.27 0.37 0.45
C -0.79 0.21 -1.47
C -1.03 -0.38 -0.16
H -1.92 0.09 0.27
H 1.47 0.82 -0.51
SMILES: N#CC/C=C/Br

17
C9H6BrN
Br -2.64 2.70 0.29
C -1.27 0.95 -1.55
H -2.73 2.33 -2.18
H -1.12 0.67 -2.59
C 1.73 -0.83 -0.19
C -2.18 1.90 -1.35
C 0.09 -0.71 1.57
N 2.97 -2.35 2.71
H 2.71 -1.14 -0.54
H -0.21 -0.94 2.59
C 1.35 -1.10 1.12
C 0.86 -0.17 -1.04
H -1.76 0.24 1.08
C -0.78 -0.04 0.72
H 1.15 0.04 -2.06
C -0.40 0.25 -0.59
C 2.25 -1.79 2.00
SMILES: N#Cc1ccc(/C=C\Br)cc1